Vibrations, computed (gas phase, harmonic)

N[C@H]1CCO[C@H]([N+](=O)[O-])[C@@H]1C(F)(F)F, C6H9F3N2O3:

Vibrational wavenumbers, cm⁻¹: 49, 61, 80, 141, 153, 191, 241, 259, 288, 298, 328, 336, 375, 425, 432, 456, 534, 571, 573, 615, 712, 764, 792, 844, 870, 883, 891, 919, 987, 1010, 1066, 1082, 1122, 1144, 1169, 1187, 1224, 1248, 1270, 1289, 1294, 1313, 1343, 1354, 1379, 1389, 1396, 1414, 1432, 1442, 1490, 1519, 1620, 1670, 3033, 3043, 3068, 3083, 3097, 3143, 3156, 3510, 3596
Zero-point energy: 452.6 kJ/mol
Entropy at 298.15 K (vibrations below 60 cm^-1 counted as 60): 462.3 J/(mol K)
Rotational constants (GHz): 0.871, 0.760, 0.507

N[C@H]1CCO[C@@H]([N+](=O)[O-])[C@H]1C(F)(F)F, C6H9F3N2O3:

Vibrational wavenumbers, cm⁻¹: 39, 78, 85, 139, 166, 194, 197, 279, 286, 303, 318, 337, 372, 431, 496, 512, 527, 540, 570, 609, 709, 762, 804, 813, 868, 878, 914, 933, 1005, 1014, 1058, 1087, 1099, 1150, 1167, 1181, 1213, 1231, 1266, 1284, 1290, 1314, 1348, 1356, 1374, 1386, 1399, 1418, 1434, 1454, 1495, 1514, 1640, 1667, 3003, 3011, 3021, 3074, 3094, 3126, 3141, 3508, 3594
Zero-point energy: 452.0 kJ/mol
Entropy at 298.15 K (vibrations below 60 cm^-1 counted as 60): 459.3 J/(mol K)
Rotational constants (GHz): 0.940, 0.688, 0.521